Calculated tautomeric equilibria (gas phase, 298.15 K, machine-learned potential, ±1 kJ/mol)

tautomer A       tautomer B       ΔH (A to B) (kJ/mol)  ΔG (A to B) (kJ/mol)
NC(O)=NCl        NC(=O)NCl        -25.5                 -27.8
N=C(O)NCl        NC(=O)NCl        -64.3                 -66.8
NC(O)=NO         NC(=O)NO         -37.2                 -34.6
NC(O)N=O         NC(=O)NO         -147.9                -146.1
N=C(O)NO         NC(=O)NO         -64.1                 -64.5
NC(O)=NS         NC(=O)NS         -54.4                 -54.8
N=C(O)NS         NC(=O)NS         -63.6                 -64.4
NC(O)=N[SiH3]    NC(=O)N[SiH3]    -58.9                 -57.9
N=C(O)N[SiH3]    NC(=O)N[SiH3]    -65.1                 -65.5
N=C(N)O          urea, NC(N)=O    -61.5                 -60.1
NCNC(=O)N=C(O)O  NCNC(=O)NC(=O)O  -43.6                 -45.6
NCN=C(O)N=C(O)O  NCNC(=O)NC(=O)O  -105.4                -110.9
NCN=C(O)NC(=O)O  NCNC(=O)NC(=O)O  -73.0                 -72.6
NCNC(O)=NC(=O)O  NCNC(=O)NC(=O)O  -42.9                 -45.0
NCN=C(O)NCCl     NCNC(=O)NCCl     -50.1                 -51.9
NCNC(O)=NCCl     NCNC(=O)NCCl     -63.2                 -62.6
NCNC(O)=NCF      NCNC(=O)NCF      -60.2                 -58.2
NCN=C(O)NCF      NCNC(=O)NCF      -51.8                 -53.5